**Enthalpies of isomers, calculated (gas phase, 298.15 K)**

C12H14O2 (±0.03 eV):

{"isomer": "CC(=O)Oc1cccc(C2CCC2)c1", "enthalpy_above_the_lowest_of_these_ev": 0.594}
{"isomer": "COc1ccc2cc(C(C)C)oc2c1", "enthalpy_above_the_lowest_of_these_ev": 0.579}
{"isomer": "O=C(O)Cc1ccc(C2CCC2)cc1", "enthalpy_above_the_lowest_of_these_ev": 0.227}
{"isomer": "CC(C)(C)c1ccc2cc(O)oc2c1", "enthalpy_above_the_lowest_of_these_ev": 0.162}
{"isomer": "CC(=O)Cc1ccc(CC(C)=O)cc1", "enthalpy_above_the_lowest_of_these_ev": 0.015}
{"isomer": "CC(=O)Cc1cccc(CC(C)=O)c1", "enthalpy_above_the_lowest_of_these_ev": 0.000}

C7H10O4 (±0.009 eV):

{"isomer": "CC(=O)OC(=O)/C=C\\[C@H](C)O", "enthalpy_above_the_lowest_of_these_ev": 0.027}
{"isomer": "CC(=O)OC(=O)/C=C/[C@H](C)O", "enthalpy_above_the_lowest_of_these_ev": 0.000}

C3H11N3O (±0.014 eV):

{"isomer": "NCC(N)(O)CN", "enthalpy_above_the_lowest_of_these_ev": 0.237}
{"isomer": "NCCC(N)(N)O", "enthalpy_above_the_lowest_of_these_ev": 0.000}

C10H15N3O2 (±0.011 eV):

{"isomer": "c1nc(C[C@H]2CCN[C@@H]3COC[C@@H]23)no1", "enthalpy_above_the_lowest_of_these_ev": 0.223}
{"isomer": "c1nc(C[C@H]2CCN[C@H]3COC[C@H]23)no1", "enthalpy_above_the_lowest_of_these_ev": 0.067}
{"isomer": "c1nc(C[C@H]2CCN[C@@H]3COC[C@H]23)no1", "enthalpy_above_the_lowest_of_these_ev": 0.057}
{"isomer": "c1nc(C[C@H]2CCN[C@H]3COC[C@@H]23)no1", "enthalpy_above_the_lowest_of_these_ev": 0.000}

C13H17F2NO2S2 (±0.04 eV):

{"isomer": "C#C[C@H]1S[C@H]2C[C@H](C(F)F)[C@@H](SCC)[C@@H]2C[C@@H]1[N+](=O)[O-]", "enthalpy_above_the_lowest_of_these_ev": 3.624}
{"isomer": "CO[C@]1(O[C@@H]2CCC[C@@H](C(F)F)C2)CSc2nscc21", "enthalpy_above_the_lowest_of_these_ev": 0.000}

C5H7NO5S (±0.01 eV):

{"isomer": "C[S@](=O)CC(=O)/C=C(/O)[N+](=O)[O-]", "enthalpy_above_the_lowest_of_these_ev": 0.321}
{"isomer": "C[S@](=O)CC(=O)/C=C(\\O)[N+](=O)[O-]", "enthalpy_above_the_lowest_of_these_ev": 0.000}

C7H11NO (±0.008 eV):

{"isomer": "C=CCN/C=C/C(C)=O", "enthalpy_above_the_lowest_of_these_ev": 0.202}
{"isomer": "C=CCN/C=C\\C(C)=O", "enthalpy_above_the_lowest_of_these_ev": 0.000}

C7H15BO4 (±0.01 eV):

{"isomer": "OB(O)[C@H](O)[C@H](O)CC1CCC1", "enthalpy_above_the_lowest_of_these_ev": 0.054}
{"isomer": "OB(O)[C@H](O)[C@@H](O)CC1CCC1", "enthalpy_above_the_lowest_of_these_ev": 0.000}